Calculated enthalpies of isomers of C10H18F2N2O2 (gas phase, 298.15 K, ±3 kJ/mol)

isomer,relative enthalpy (kJ/mol)
NN[C@]12COCC[C@H]1[C@H](C(F)F)CCCO2,173
NC[C@H]1ON[C@H](C(F)F)[C@H]1[C@@H](O)C1CCC1,285
CN(C)[C@H]1CC[C@H](C(=O)O)[C@@](F)(NCF)C1,0